## Computed conformers of C=CO[C@@H](/C=C\CF)S(C)(=O)=O (isolated molecules, atoms numbered as in the SMILES, hydrogens last, ±0.004 eV)

| conformer | shape | energy above the lowest (eV) |
| --- | --- | --- |
| 1 | C1-C2-O3-C4 0°; C2-O3-C4-C5 80°; O3-C4-C5-C6 -157°; C5-C6-C7-F8 34°; O3-C4-S9-C10 56° | 0.000 |
| 2 | C1-C2-O3-C4 -179°; C2-O3-C4-C5 157°; O3-C4-C5-C6 -161°; C5-C6-C7-F8 26°; O3-C4-S9-C10 -56° | 0.030 |
| 3 | C1-C2-O3-C4 -5°; C2-O3-C4-C5 79°; O3-C4-C5-C6 26°; C5-C6-C7-F8 170°; O3-C4-S9-C10 57° | 0.043 |
| 4 | C1-C2-O3-C4 3°; C2-O3-C4-C5 138°; O3-C4-C5-C6 -156°; C5-C6-C7-F8 27°; O3-C4-S9-C10 58° | 0.076 |
| 5 | C1-C2-O3-C4 176°; C2-O3-C4-C5 157°; O3-C4-C5-C6 10°; C5-C6-C7-F8 78°; O3-C4-S9-C10 -57° | 0.083 |